Bonds broken and formed (computed, isolated molecules, 298.15 K, bond dissociation enthalpies in kcal/mol, ±0.6 kcal/mol)

COC12CCC(C(C)(C)C(F)F)C1OCNC2 + hydrogen, [H][H] → FCF + COC12CCC(C(C)C)C1OCNC2
Broken: C-C in COC12CCC(C(C)(C)C(F)F)C1OCNC2 92.9, H-H in hydrogen, [H][H] 104.1
Formed: C-H in FCF 101.6, C-H in COC12CCC(C(C)C)C1OCNC2 95.4
ΔH = 197.0 - 197.0 = 0.0 kcal/mol